**Enthalpies of isomers (calculated, gas phase, 298.15 K)**

C6H10BrF (±0.8 kJ/mol):

isomer,relative enthalpy (kJ/mol)
C[C@@H]1C[C@H](Br)C[C@@H]1F,4.2
C[C@@H]1C[C@@H](Br)C[C@@H]1F,0.0
C[C@@H]1C[C@H](Br)C[C@H]1F,4.3
C[C@@H]1C[C@@H](Br)C[C@H]1F,6.0

C11H9NO3 (±1 kJ/mol):

isomer,relative enthalpy (kJ/mol)
CC#C[C@@H]1O[C@H]1c1ccc([N+](=O)[O-])cc1,1.1
CC#C[C@@H]1O[C@@H]1c1ccc([N+](=O)[O-])cc1,0.0

C8H15FN2O2 (±2 kJ/mol):

isomer,relative enthalpy (kJ/mol)
C[C@@]1(OCN)C[C@@H](F)NC[C@H]1C=O,0.0
CC(C)([C@@H]1CNC[C@@H](F)C1)[N+](=O)[O-],193.5

C3H6BrNO (±0.7 kJ/mol):

isomer,relative enthalpy (kJ/mol)
OC[C@@H]1C[N@@]1Br,0.0
OC[C@@H]1C[N@]1Br,7.3

C5H7N3O (±1.7 kJ/mol):

isomer,relative enthalpy (kJ/mol)
COc1nccc(N)n1,6.5
NCc1ccc(O)nn1,113.2
NCc1ncc(O)cn1,61.0
NCc1ccnc(O)n1,8.1
NCc1nccc(O)n1,5.2
Nc1ccnc(CO)n1,0.0

C15H27N5OS (±1.3 kJ/mol):

isomer,relative enthalpy (kJ/mol)
NCc1cn(C[C@@H](O)CS[C@@H]2CC[C@@H]3CCC[C@@H]3NC2)nn1,10.0
NCc1cn(C[C@@H](O)CS[C@@H]2CC[C@H]3CCC[C@@H]3NC2)nn1,0.0
NCc1cn(C[C@@H](O)CS[C@@H]2CC[C@@H]3CCC[C@H]3NC2)nn1,7.3
NCc1cn(C[C@@H](O)CS[C@H]2CC[C@@H]3CCC[C@@H]3NC2)nn1,5.9

C10H10N2O4 (±3 kJ/mol):

isomer,relative enthalpy (kJ/mol)
c1nc(CO[C@@H]2COc3ocnc3C2)co1,3.4
O=Cc1ccoc1COc1ccn(CO)n1,0.0

C13H17F3N4O (±4 kJ/mol):

isomer,relative enthalpy (kJ/mol)
CC(=O)N/C(=C\C[C@@H]1CCCN1C(F)(F)F)c1cn[nH]c1,0.0
FC(F)(F)O[C@@H]1C[C@H]2CCCC[C@@]2(/N=C/c2c[nH]nn2)C1,64.9
C[C@@H]1C[C@H](CCc2cnnnc2)[C@@](C(N)=O)(C(F)(F)F)C1,66.9
Cn1ncc(C(F)(F)F)c1[C@@H](O)CC[C@@H]1CCN(C#N)C1,86.9